**Effects of one substituent (computed, gas phase, 298.15 K, from a machine-learned potential, ±2 kJ/mol)**

**Bond dissociation enthalpy**

substituent	molecule	product	bond dissociation enthalpy (kJ/mol)
chloro	O=P(O)(O)Oc1ccc(Cl)cc1	O=P(O)(O)Oc1c[c]c(Cl)cc1 + [H]	479.8
formyl	O=Cc1ccc(OP(=O)(O)O)cc1	O=Cc1[c]cc(OP(=O)(O)O)cc1 + [H]	475.1
H	O=P(O)(O)Oc1ccccc1	O=P(O)(O)Oc1c[c]ccc1 + [H]	472.3
phenyl	O=P(O)(O)Oc1ccc(-c2ccccc2)cc1	O=P(O)(O)Oc1c[c]c(-c2ccccc2)cc1 + [H]	471.8
trifluoromethyl	O=P(O)(O)Oc1ccc(C(F)(F)F)cc1	O=P(O)(O)Oc1c[c]c(C(F)(F)F)cc1 + [H]	478.5

**Exchange of bromine for chlorine with Cl**

substituent	molecule	product	reaction enthalpy (kJ/mol)
tert-butyl	CC(C)(C)CC(O)Br	CC(C)(C)CC(O)Cl + Br	5.8
H	CC(O)Br	CC(O)Cl + Br	5.0
2-oxopropyl	CC(=O)CCC(O)Br	CC(=O)CCC(O)Cl + Br	1.5
carboxymethyl	O=C(O)CCC(O)Br	O=C(O)CCC(O)Cl + Br	2.4
hydroxy	OCC(O)Br	OCC(O)Cl + Br	6.7

**Hydrolysis of the C(=O)-N bond with O**

substituent	molecule	product	reaction enthalpy (kJ/mol)
hydroxy	O=CN(CO)CBr	O=CO + OCNCBr	9.2
2-thienyl	O=CN(CBr)Cc1cccs1	BrCNCc1cccs1 + O=CO	16.7
trifluoromethoxy	O=CN(CBr)COC(F)(F)F	FC(F)(F)OCNCBr + O=CO	12.9
4-cyanophenyl	N#Cc1ccc(CN(C=O)CBr)cc1	N#Cc1ccc(CNCBr)cc1 + O=CO	15.9
4-pyridyl	O=CN(CBr)Cc1ccncc1	BrCNCc1ccncc1 + O=CO	16.6